**Computed heats of reaction (isolated molecules, 298.15 K, ±1.7 to 5 kJ/mol)**

reaction: ΔH (kJ/mol) | ΔG (kJ/mol)
CC(C)C1CC(Cc2ccccc2)C(=O)O1 + chlorine, ClCl ⇌ CC(C)C1OC(=O)C(Cc2ccccc2)C1Cl + hydrogen chloride, Cl: -122.2 | -119.6
CC(C)C1CC(Cc2ccccc2)C(=O)O1 + nitric acid, O[N+](=O)[O-] ⇌ CC(C)C1CC(Cc2ccc([N+](=O)[O-])cc2)C(=O)O1 + water, O: -128.5 | -122.2
CC(C)C1CC(Cc2ccccc2)C(=O)O1 + chlorine, ClCl ⇌ CC(C)C1CC(Cc2ccc(Cl)cc2)C(=O)O1 + hydrogen chloride, Cl: -121.8 | -119.2
CC(C)C1CC(Cc2ccccc2)C(=O)O1 + chlorine, ClCl ⇌ CC(C)C1CC(Cc2ccccc2Cl)C(=O)O1 + hydrogen chloride, Cl: -126.7 | -123.3
CC(C)C1CC(Cc2ccccc2)C(=O)O1 + nitric acid, O[N+](=O)[O-] ⇌ CC(C)C1CC(Cc2ccccc2[N+](=O)[O-])C(=O)O1 + water, O: -115.3 | -109.1
CC(C)C1CC(Cc2ccccc2)C(=O)O1 + methane, C ⇌ ethane, CC + CCC1CC(Cc2ccccc2)C(=O)O1: 19.0 | 13.8
CC(C)C1CC(Cc2ccccc2)C(=O)O1 + chlorine, ClCl ⇌ CC(C)(Cl)C1CC(Cc2ccccc2)C(=O)O1 + hydrogen chloride, Cl: -137.5 | -132.4
C=NOC(=O)CC(=C)C + water, O ⇌ C=NOC(=O)CC(C)(C)O: -66.2 | -16.8
C=NOC(=O)CC(=C)C + methane, C ⇌ isobutene, C=C(C)C + C=NOC(C)=O: 4.3 | -3.4
C=NOC(=O)CC(=C)C + hydrogen, [H][H] ⇌ C=NOC(=O)CC(C)C: -123.5 | -88.2
C=NOC(=O)CC(=C)C + water, O ⇌ C=NOC(=O)CC(C)CO: -36.3 | 12.3
C=NOC(=O)CC(=C)C + bromine, BrBr ⇌ C=NOC(=O)CC(C)(Br)CBr: -120.9 | -70.8
C=NOC(=O)CC(=C)C + chlorine, ClCl ⇌ C=NOC(=O)C(Cl)C(=C)C + hydrogen chloride, Cl: -105.1 | -104.4
C=NOC(=O)CC(=C)C + methane, C ⇌ C=CCC(=O)ON=C + ethane, CC: 26.1 | 21.2
C=NOC(=O)CC(=C)C + hydrogen chloride, Cl ⇌ C=NOC(=O)CC(C)CCl: -61.4 | -16.5
CN(C)NC(N)=S + chlorine, ClCl ⇌ CN(CCl)NC(N)=S + hydrogen chloride, Cl: -132.9 | -128.7
B(Cc1ccco1)c1ccccc1 + chlorine, ClCl ⇌ Clc1cccc(BCc2ccco2)c1 + hydrogen chloride, Cl: -123.9 | -120.7
B(Cc1ccco1)c1ccccc1 + chlorine, ClCl ⇌ Clc1coc(CBc2ccccc2)c1 + hydrogen chloride, Cl: -109.9 | -107.0
B(Cc1ccco1)c1ccccc1 + chlorine, ClCl ⇌ ClC(Bc1ccccc1)c1ccco1 + hydrogen chloride, Cl: -116.3 | -115.2
B(Cc1ccco1)c1ccccc1 + nitric acid, O[N+](=O)[O-] ⇌ O=[N+]([O-])c1ccc(CBc2ccccc2)o1 + water, O: -112.1 | -104.9
Oc1cccc(Cl)c1O + chlorine, ClCl ⇌ Oc1ccc(Cl)c(Cl)c1O + hydrogen chloride, Cl: -111.9 | -109.6
Oc1cccc(Cl)c1O + nitric acid, O[N+](=O)[O-] ⇌ O=[N+]([O-])c1ccc(Cl)c(O)c1O + water, O: -127.4 | -119.4
Oc1cccc(Cl)c1O + chlorine, ClCl ⇌ Oc1c(Cl)ccc(Cl)c1O + hydrogen chloride, Cl: -112.7 | -110.6
Oc1cccc(Cl)c1O + nitric acid, O[N+](=O)[O-] ⇌ O=[N+]([O-])c1cc(O)c(O)c(Cl)c1 + water, O: -123.1 | -117.2
COC(=O)CC(O)CC#N + methane, C ⇌ acetonitrile, CC#N + COC(=O)CC(C)O: 4.6 | -1.9
COC(=O)CC(O)CC#N ⇌ COC(=O)CC(=O)CC#N + hydrogen, [H][H]: 82.1 | 42.4
COC(=O)CC(O)CC#N + methane, C ⇌ CCC(O)CC#N + methyl formate, COC=O: 44.2 | 32.7
COC(=O)CC(O)CC#N ⇌ COC(=O)CC=CC#N + water, O: 52.4 | 1.9
COC(=O)CC(O)CC#N ⇌ COC(=O)C=CCC#N + water, O: 53.2 | 3.0
COC(=O)CC(O)CC#N + chlorine, ClCl ⇌ COC(=O)C(Cl)C(O)CC#N + hydrogen chloride, Cl: -104.2 | -102.2
COC(=O)CC(O)CC#N + chlorine, ClCl ⇌ COC(=O)CC(O)C(Cl)C#N + hydrogen chloride, Cl: -96.6 | -95.0
COC(=O)CC(O)CC#N + water, O ⇌ methanol, CO + N#CCC(O)CC(=O)O: 19.8 | 13.2
C=C(C)CF + water, O ⇌ CC(CO)CF: -33.6 | 14.5
C=C(C)CF + methane, C ⇌ C=CCF + ethane, CC: 26.4 | 23.9
C=C(C)CF + bromine, BrBr ⇌ CC(Br)(CF)CBr: -121.0 | -71.6
C=C(C)CF + chlorine, ClCl ⇌ C=C(C)C(F)Cl + hydrogen chloride, Cl: -130.2 | -127.7
C=C(C)CF + hydrogen, [H][H] ⇌ CC(C)CF: -123.6 | -86.2
C=C(C)CF + hydrogen bromide, Br ⇌ CC(CF)CBr: -68.7 | -23.0
C=C(C)CF + hydrogen bromide, Br ⇌ CC(C)(Br)CF: -84.1 | -36.8
C=C(C)CF + hydrogen chloride, Cl ⇌ CC(CF)CCl: -59.6 | -14.1
CC#CC(C#N)CC(C)(C)C + chlorine, ClCl ⇌ CC#CC(Cl)(C#N)CC(C)(C)C + hydrogen chloride, Cl: -91.8 | -87.9
CC#CC(C#N)CC(C)(C)C + water, O ⇌ CC#CC(CC(C)(C)C)C(N)=O: -88.7 | -41.0
CC#CC(C#N)CC(C)(C)C + chlorine, ClCl ⇌ CC#CC(C#N)CC(C)(C)CCl + hydrogen chloride, Cl: -122.0 | -118.2
CC#CC(C#N)CC(C)(C)C + hydrogen, [H][H] ⇌ CC=CC(C#N)CC(C)(C)C: -176.1 | -134.8
CC#CC(C#N)CC(C)(C)C + methane, C ⇌ CC#CC(C)C#N + neopentane, CC(C)(C)C: 3.5 | -0.9
CC(C)c1cccc(C(=O)Cc2ccccc2)c1 + methylamine, CN ⇌ CN=C(Cc1ccccc1)c1cccc(C(C)C)c1 + water, O: -1.9 | 2.1
CC(C)c1cccc(C(=O)Cc2ccccc2)c1 + nitric acid, O[N+](=O)[O-] ⇌ CC(C)c1cc(C(=O)Cc2ccccc2)ccc1[N+](=O)[O-] + water, O: -110.2 | -103.3
CC(C)c1cccc(C(=O)Cc2ccccc2)c1 + chlorine, ClCl ⇌ CC(C)c1cccc(C(=O)C(Cl)c2ccccc2)c1 + hydrogen chloride, Cl: -107.8 | -105.0
CC(C)c1cccc(C(=O)Cc2ccccc2)c1 + hydroxylamine, NO ⇌ CC(C)c1cccc(C(Cc2ccccc2)=NO)c1 + water, O: -38.8 | -31.8
CC(C)c1cccc(C(=O)Cc2ccccc2)c1 + chlorine, ClCl ⇌ CC(C)c1cccc(C(=O)Cc2ccccc2)c1Cl + hydrogen chloride, Cl: -103.7 | -100.9
CC(C)c1cccc(C(=O)Cc2ccccc2)c1 + chlorine, ClCl ⇌ CC(CCl)c1cccc(C(=O)Cc2ccccc2)c1 + hydrogen chloride, Cl: -121.3 | -118.1
CC(C)c1cccc(C(=O)Cc2ccccc2)c1 + water, O ⇌ CC(C)c1cccc(C(O)(O)Cc2ccccc2)c1: -18.6 | 31.5
CC(C)c1cccc(C(=O)Cc2ccccc2)c1 + chlorine, ClCl ⇌ CC(C)c1cc(Cl)cc(C(=O)Cc2ccccc2)c1 + hydrogen chloride, Cl: -122.6 | -119.7
CC(=O)C1CCC(=O)C(CN)C1 + water, O ⇌ CC(O)(O)C1CCC(=O)C(CN)C1: -23.4 | 28.4
CC(=O)C1CCC(=O)C(CN)C1 + methylamine, CN ⇌ CN=C1CCC(C(C)=O)CC1CN + water, O: -1.8 | 3.5
CC(=O)C1CCC(=O)C(CN)C1 + hydrogen cyanide, C#N ⇌ CC(O)(C#N)C1CCC(=O)C(CN)C1: -37.9 | 11.0
CC(=O)C1CCC(=O)C(CN)C1 + hydroxylamine, NO ⇌ CC(=NO)C1CCC(=O)C(CN)C1 + water, O: -44.4 | -34.8
CC(=O)C1CCC(=O)C(CN)C1 + methane, C ⇌ CC(=O)C1CCC(=O)C(C)C1 + methylamine, CN: 23.5 | 13.9
CC(=O)C1CCC(=O)C(CN)C1 + methanol, CO ⇌ COC1(O)CCC(C(C)=O)CC1CN: -55.9 | 3.4
CC(=O)C1CCC(=O)C(CN)C1 + methane, C ⇌ CC1CCC(=O)C(CN)C1 + acetaldehyde, CC=O: 32.9 | 25.7
O=C(CC(O)c1ccc(Cl)cc1)C[N+](=O)[O-] + methane, C ⇌ CCC(O)c1ccc(Cl)cc1 + O=CC[N+](=O)[O-]: 46.8 | 32.0
O=C(CC(O)c1ccc(Cl)cc1)C[N+](=O)[O-] ⇌ O=C(CC(=O)c1ccc(Cl)cc1)C[N+](=O)[O-] + hydrogen, [H][H]: 61.8 | 26.2
O=C(CC(O)c1ccc(Cl)cc1)C[N+](=O)[O-] + nitric acid, O[N+](=O)[O-] ⇌ O=C(CC(O)c1ccc(Cl)cc1[N+](=O)[O-])C[N+](=O)[O-] + water, O: -114.0 | -104.9
O=C(CC(O)c1ccc(Cl)cc1)C[N+](=O)[O-] + hydroxylamine, NO ⇌ O=[N+]([O-])CC(CC(O)c1ccc(Cl)cc1)=NO + water, O: -51.2 | -43.5
O=C(CC(O)c1ccc(Cl)cc1)C[N+](=O)[O-] + chlorine, ClCl ⇌ O=C(C[N+](=O)[O-])C(Cl)C(O)c1ccc(Cl)cc1 + hydrogen chloride, Cl: -107.2 | -102.0
O=C(CC(O)c1ccc(Cl)cc1)C[N+](=O)[O-] + hydrogen cyanide, C#N ⇌ N#CC(O)(CC(O)c1ccc(Cl)cc1)C[N+](=O)[O-]: -50.5 | 0.2
O=C(CC(O)c1ccc(Cl)cc1)C[N+](=O)[O-] + water, O ⇌ O=[N+]([O-])CC(O)(O)CC(O)c1ccc(Cl)cc1: -38.3 | 13.5
O=C(CC(O)c1ccc(Cl)cc1)C[N+](=O)[O-] + hydrogen, [H][H] ⇌ O=[N+]([O-])CC(O)CC(O)c1ccc(Cl)cc1: -81.7 | -40.4
C[Si](C)(C)Nc1nsc(O)n1 + chlorine, ClCl ⇌ C[Si](C)(CCl)Nc1nsc(O)n1 + hydrogen chloride, Cl: -106.9 | -103.3